**Computed reaction thermochemistry (isolated molecules, 298.15 K, from a machine-learned potential, ±2 kJ/mol)**

reaction: type; heat of reaction (kJ/mol)
- Clc1nc(Br)no1 + hydrogen chloride, Cl = Clc1noc(Cl)n1 + hydrogen bromide, Br: exchange of bromine for chlorine; 3